## Conformers of O=C(O[C@@H]1CC[C@@H]2CCC[C@H]2C1)c1ccc(O)cc1, computed (gas phase, atoms numbered as in the SMILES, hydrogens last, machine-learned potential, ±0.4 kJ/mol)

conformer	shape	ΔE (kJ/mol)
1	O1-C2-O3-C4 1°; C2-O3-C4-C5 -158°; O1-C2-C13-C14 179°; C15-C16-O17-H37 -180°; O3 on C4 axial; C8 on C7 equatorial; C10 on C11 equatorial	0.00
2	O1-C2-O3-C4 -1°; C2-O3-C4-C5 -82°; O1-C2-C13-C14 179°; C15-C16-O17-H37 -180°; O3 on C4 axial; C8 on C7 equatorial; C10 on C11 equatorial	0.06
3	O1-C2-O3-C4 2°; C2-O3-C4-C5 -155°; O1-C2-C13-C14 -176°; C15-C16-O17-H37 0°; O3 on C4 axial; C8 on C7 equatorial; C10 on C11 equatorial	0.37
4	O1-C2-O3-C4 -1°; C2-O3-C4-C5 -83°; O1-C2-C13-C14 -3°; C15-C16-O17-H37 0°	24.92